Computed vibrations (isolated molecules, harmonic)

CCNC(=S)N[SiH3], C3H10N2SSi

Frequencies (harmonic, cm-1): 60, 78, 132, 148, 217, 266, 288, 327, 363, 459, 496, 543, 649, 654, 698, 755, 799, 843, 951, 958, 962, 973, 1091, 1121, 1173, 1273, 1307, 1369, 1395, 1418, 1473, 1496, 1504, 1514, 1570, 2232, 2291, 2297, 3042, 3065, 3112, 3127, 3139, 3576, 3619
Zero-point energy: 351.8 kJ/mol
Entropy at 298.15 K (vibrations below 60 cm^-1 counted as 60): 400.0 J/(mol K)
Rotational constants (GHz): 3.814, 0.949, 0.825

N#Cc1ccc(CC(=O)/C=C\F)cc1, C11H8FNO

Frequencies (harmonic, cm-1): 26, 43, 64, 76, 114, 146, 193, 250, 311, 332, 364, 409, 414, 469, 512, 548, 559, 650, 657, 709, 725, 766, 814, 835, 845, 859, 891, 958, 966, 979, 997, 1035, 1043, 1129, 1168, 1200, 1216, 1227, 1268, 1286, 1300, 1327, 1356, 1422, 1446, 1483, 1547, 1612, 1659, 1694, 1729, 2280, 3076, 3140, 3186, 3196, 3205, 3211, 3212, 3228
Zero-point energy: 426.8 kJ/mol
Entropy at 298.15 K (vibrations below 60 cm^-1 counted as 60): 468.6 J/(mol K)
Rotational constants (GHz): 1.375, 0.382, 0.336

CCn1nnnc1[C@@H](N)[C@@H]1CC[C@H](O)CCC[C@@H]1CCO, C14H27N5O2

Frequencies (harmonic, cm-1): 26, 38, 44, 49, 68, 95, 130, 135, 142, 149, 160, 186, 199, 216, 242, 257, 272, 280, 292, 300, 303, 322, 341, 360, 403, 419, 421, 449, 474, 494, 502, 551, 598, 653, 669, 714, 719, 731, 738, 784, 797, 810, 830, 845, 865, 899, 930, 953, 972, 988, 994, 1001, 1013, 1014, 1022, 1056, 1069, 1077, 1087, 1110, 1111, 1120, 1124, 1128, 1143, 1166, 1168, 1183, 1198, 1217, 1226, 1238, 1247, 1265, 1280, 1285, 1288, 1302, 1305, 1316, 1333, 1349, 1353, 1356, 1363, 1380, 1383, 1390, 1396, 1397, 1403, 1406, 1410, 1416, 1422, 1435, 1449, 1478, 1485, 1486, 1488, 1492, 1499, 1500, 1504, 1508, 1514, 1519, 1534, 1558, 1674, 2952, 2962, 2991, 3002, 3021, 3023, 3028, 3032, 3037, 3038, 3049, 3057, 3065, 3068, 3074, 3079, 3079, 3082, 3088, 3122, 3133, 3137, 3147, 3482, 3562, 3590, 3839
Zero-point energy: 1119.6 kJ/mol
Entropy at 298.15 K (vibrations below 60 cm^-1 counted as 60): 626.1 J/(mol K)
Rotational constants (GHz): 0.355, 0.256, 0.202

CCn1nnnc1[C@@H](N)[C@@H]1CC[C@H](O)CCC[C@H]1CCO, C14H27N5O2

Frequencies (harmonic, cm-1): 27, 29, 52, 63, 73, 76, 121, 131, 135, 149, 159, 169, 194, 204, 233, 236, 251, 258, 282, 288, 299, 310, 332, 348, 360, 384, 403, 430, 442, 454, 470, 493, 583, 649, 671, 688, 724, 740, 757, 797, 808, 810, 827, 854, 873, 891, 904, 923, 962, 985, 986, 990, 1012, 1019, 1032, 1054, 1066, 1072, 1086, 1098, 1107, 1114, 1117, 1121, 1130, 1145, 1160, 1178, 1203, 1214, 1220, 1229, 1234, 1246, 1260, 1267, 1280, 1294, 1301, 1305, 1326, 1326, 1333, 1360, 1364, 1369, 1383, 1385, 1392, 1398, 1399, 1400, 1408, 1411, 1423, 1425, 1439, 1457, 1483, 1485, 1490, 1494, 1498, 1501, 1509, 1512, 1518, 1523, 1528, 1563, 1661, 2983, 2994, 3013, 3014, 3024, 3036, 3042, 3044, 3051, 3052, 3055, 3056, 3065, 3069, 3076, 3087, 3090, 3095, 3107, 3108, 3122, 3131, 3153, 3493, 3578, 3842, 3852
Zero-point energy: 1117.6 kJ/mol
Entropy at 298.15 K (vibrations below 60 cm^-1 counted as 60): 637.3 J/(mol K)
Rotational constants (GHz): 0.476, 0.205, 0.168

CCn1nnnc1[C@@H](N)[C@H]1CC[C@@H](O)CCC[C@@H]1CCO, C14H27N5O2

Frequencies (harmonic, cm-1): 34, 51, 57, 66, 80, 100, 120, 141, 142, 155, 173, 182, 195, 223, 231, 237, 255, 266, 286, 321, 341, 358, 368, 374, 383, 403, 418, 428, 465, 502, 510, 547, 588, 612, 654, 680, 728, 730, 747, 782, 794, 809, 818, 837, 861, 879, 894, 944, 947, 968, 993, 1002, 1009, 1023, 1038, 1059, 1069, 1085, 1089, 1094, 1105, 1112, 1126, 1127, 1139, 1150, 1167, 1190, 1203, 1214, 1226, 1241, 1253, 1259, 1265, 1276, 1302, 1302, 1312, 1321, 1330, 1343, 1358, 1361, 1375, 1380, 1395, 1397, 1400, 1404, 1410, 1418, 1421, 1424, 1428, 1433, 1437, 1450, 1478, 1482, 1484, 1488, 1492, 1497, 1500, 1500, 1514, 1514, 1517, 1557, 1683, 3000, 3000, 3018, 3022, 3025, 3028, 3032, 3035, 3037, 3054, 3059, 3063, 3064, 3066, 3069, 3078, 3087, 3087, 3091, 3099, 3136, 3140, 3158, 3477, 3556, 3788, 3834
Zero-point energy: 1120.9 kJ/mol
Entropy at 298.15 K (vibrations below 60 cm^-1 counted as 60): 624.2 J/(mol K)
Rotational constants (GHz): 0.447, 0.224, 0.170

Clc1ncc(/C=C/c2cnccn2)cc1NNCBr, C12H11BrClN5

Frequencies (harmonic, cm-1): 18, 20, 34, 44, 55, 81, 105, 126, 152, 188, 214, 229, 250, 268, 363, 373, 411, 435, 441, 457, 477, 524, 535, 572, 595, 615, 627, 665, 687, 730, 746, 762, 773, 843, 852, 884, 894, 913, 923, 927, 955, 991, 1003, 1032, 1034, 1074, 1077, 1105, 1173, 1187, 1199, 1205, 1239, 1247, 1264, 1265, 1290, 1305, 1332, 1339, 1364, 1421, 1435, 1468, 1482, 1510, 1516, 1539, 1573, 1606, 1618, 1637, 1690, 3119, 3163, 3168, 3172, 3176, 3182, 3196, 3201, 3214, 3474, 3564
Zero-point energy: 583.9 kJ/mol
Entropy at 298.15 K (vibrations below 60 cm^-1 counted as 60): 572.6 J/(mol K)
Rotational constants (GHz): 0.449, 0.098, 0.083